Geometry and vibrations, computed (gas phase, Å, at the energy minimum)

**O/N=C/Nc1ncc(C(F)(F)S)cn1, C6H6F2N4OS**

Frequencies (harmonic, cm-1): 15, 38, 84, 89, 118, 159, 178, 254, 260, 318, 324, 351, 355, 369, 411, 436, 442, 498, 542, 592, 603, 609, 666, 734, 815, 867, 907, 963, 970, 994, 1005, 1014, 1054, 1099, 1117, 1223, 1235, 1275, 1295, 1322, 1365, 1411, 1429, 1482, 1561, 1615, 1656, 1725, 2695, 3188, 3192, 3206, 3631, 3854
Zero-point energy: 344.6 kJ/mol
Entropy at 298.15 K (vibrations below 60 cm^-1 counted as 60): 483.6 J/(mol K)
Rotational constants (GHz): 1.881, 0.227, 0.221

20
C6H6F2N4OS
N 3.07 2.87 1.04
S -1.68 -3.75 -0.97
C 0.56 0.70 -0.24
C -0.88 -0.74 0.71
H 1.91 2.02 -0.98
H -2.86 -4.38 -1.12
C -2.43 -2.13 -0.72
C 2.12 2.03 1.07
N 1.56 1.63 -0.12
F -3.25 -2.15 0.37
N 0.18 0.45 -1.50
N 0.08 0.15 0.88
H 4.21 3.77 2.21
C -1.37 -1.09 -0.54
F -3.23 -1.81 -1.77
H -1.29 -1.20 1.61
H -1.11 -0.68 -2.64
O 3.49 3.15 2.36
C -0.79 -0.46 -1.63
H 1.71 1.60 1.98

**CN(c1ccccc1)c1nncc2cnccc12, C14H12N4**

Frequencies (harmonic, cm-1): 43, 56, 58, 104, 138, 175, 205, 220, 261, 298, 327, 340, 404, 417, 439, 458, 490, 516, 551, 581, 622, 628, 645, 696, 711, 726, 782, 810, 820, 834, 850, 852, 912, 923, 929, 958, 987, 1000, 1005, 1018, 1030, 1042, 1053, 1080, 1101, 1137, 1149, 1172, 1193, 1200, 1227, 1241, 1296, 1316, 1320, 1335, 1353, 1364, 1422, 1431, 1432, 1471, 1487, 1489, 1510, 1518, 1535, 1579, 1619, 1632, 1649, 1656, 3037, 3123, 3159, 3164, 3174, 3181, 3185, 3189, 3194, 3201, 3212, 3226
Zero-point energy: 621.3 kJ/mol
Entropy at 298.15 K (vibrations below 60 cm^-1 counted as 60): 491.8 J/(mol K)
Rotational constants (GHz): 0.708, 0.356, 0.271

30
C14H12N4
N -0.20 -0.67 -1.34
C -0.06 -1.45 -0.20
C -0.42 1.65 -2.03
C 1.37 1.05 -0.54
H 1.10 -1.61 -2.73
C 0.26 0.68 -1.29
H 1.43 4.37 -1.22
C 1.78 2.38 -0.50
H -0.55 -2.25 -2.66
N -1.38 -0.29 3.68
C -0.35 -1.84 2.15
H -0.52 3.72 -2.59
H -2.09 1.46 2.84
C 0.05 -1.34 -2.61
H 1.90 0.30 0.03
C -0.78 -1.44 3.44
C 1.11 3.34 -1.24
H 0.37 -3.82 2.69
H 2.64 2.65 0.09
N 0.56 -3.51 0.69
H -1.39 0.96 0.54
H -0.25 -0.66 -3.41
N 0.43 -2.66 -0.36
C -1.19 0.26 1.33
C 0.01 2.97 -2.01
C -0.53 -0.96 1.08
H -0.63 -2.10 4.28
C 0.22 -3.11 1.89
H -1.29 1.36 -2.61
C -1.58 0.53 2.62

**C=C(C)c1ccnc(N)n1, C7H9N3**

Frequencies (harmonic, cm-1): 47, 142, 188, 204, 239, 344, 394, 403, 406, 480, 487, 519, 539, 607, 661, 742, 765, 810, 850, 922, 953, 973, 1004, 1010, 1026, 1070, 1080, 1152, 1217, 1246, 1329, 1368, 1410, 1438, 1481, 1493, 1496, 1506, 1599, 1624, 1645, 1688, 3035, 3097, 3133, 3158, 3172, 3236, 3258, 3611, 3742
Zero-point energy: 406.7 kJ/mol
Entropy at 298.15 K (vibrations below 60 cm^-1 counted as 60): 388.4 J/(mol K)
Rotational constants (GHz): 2.707, 1.007, 0.738

19
C7H9N3
H 1.91 3.59 0.84
H -0.49 -0.73 2.47
N 1.62 2.71 1.21
C 0.19 0.04 -1.44
H 1.23 2.68 2.13
H -1.92 -3.02 0.00
H 1.11 1.34 -2.88
C -0.03 -0.11 -0.07
N 1.38 2.07 -0.98
H -1.48 -2.28 2.18
C -1.38 -2.24 -0.52
H -0.17 -0.67 -2.16
H -2.08 -1.73 -1.20
N 0.43 0.79 0.81
C 0.91 1.16 -1.83
C 1.11 1.82 0.31
C -0.79 -1.27 0.46
H -0.61 -2.70 -1.14
C -0.93 -1.44 1.78